Distorted molecules, calculated positions (Å), relaxed positions (Å), forces (eV/Å, ±0.009) and work on the way back, half of force times distance (eV). Atoms in the order of the SMILES, hydrogens last

CC(C)(C)[C@@H](O)CN

| atom | x (Å) | y (Å) | z (Å) | x0 (Å) | y0 (Å) | z0 (Å) | Fx (eV/Å) | Fy (eV/Å) | Fz (eV/Å) | work (eV) |
| --- | --- | --- | --- | --- | --- | --- | --- | --- | --- | --- |
| C1 | 0.788 | 1.083 | -1.334 | 0.725 | 1.026 | -1.416 | -4.806 | -3.881 | -3.008 | 0.385 |
| C2 | 0.819 | 0.213 | -0.054 | 0.818 | 0.286 | -0.082 | -1.073 | 2.501 | -1.324 | 0.110 |
| C3 | 2.095 | -0.526 | -0.077 | 2.132 | -0.492 | -0.040 | 2.306 | 1.395 | 3.783 | 0.136 |
| C4 | 0.723 | 1.263 | 1.014 | 0.794 | 1.290 | 1.068 | 3.844 | 0.685 | 3.911 | 0.251 |
| C5 | -0.350 | -0.739 | 0.087 | -0.333 | -0.722 | 0.033 | 0.603 | -1.203 | -1.493 | 0.035 |
| O6 | -0.157 | -1.492 | 1.311 | -0.186 | -1.448 | 1.240 | 3.961 | 2.542 | -1.844 | 0.064 |
| C7 | -1.757 | -0.179 | 0.026 | -1.732 | -0.122 | -0.010 | 0.463 | 3.273 | -0.182 | 0.102 |
| N8 | -2.703 | -1.219 | 0.329 | -2.696 | -1.202 | 0.229 | -1.763 | -0.954 | -2.539 | 0.113 |
| H9 | -0.181 | 1.665 | -1.467 | -0.144 | 1.682 | -1.460 | 1.523 | -0.100 | 0.571 | 0.029 |
| H10 | 1.645 | 1.574 | -1.602 | 1.613 | 1.643 | -1.557 | 2.025 | 1.568 | 0.063 | 0.023 |
| H11 | 0.633 | 0.338 | -2.289 | 0.670 | 0.327 | -2.253 | 0.488 | 1.297 | 1.961 | 0.037 |
| H12 | 2.239 | -1.164 | -0.882 | 2.181 | -1.212 | -0.859 | -0.133 | -1.519 | -1.265 | 0.026 |
| H13 | 2.955 | 0.202 | -0.119 | 2.977 | 0.191 | -0.138 | -0.827 | -0.429 | -0.114 | -0.006 |
| H14 | 2.246 | -0.989 | 0.953 | 2.230 | -1.037 | 0.897 | -0.163 | -0.102 | -1.538 | 0.047 |
| H15 | 0.837 | 0.777 | 2.091 | 0.797 | 0.776 | 2.027 | -0.499 | 0.920 | -2.048 | 0.075 |
| H16 | -0.125 | 1.927 | 1.026 | -0.082 | 1.937 | 1.024 | -0.428 | -0.110 | -0.307 | -0.009 |
| H17 | 1.691 | 1.991 | 0.991 | 1.676 | 1.930 | 1.016 | -2.122 | -1.593 | -0.204 | 0.062 |
| H18 | -0.303 | -1.412 | -0.844 | -0.240 | -1.414 | -0.820 | 0.157 | 0.243 | 1.219 | 0.019 |
| H19 | -0.985 | -1.803 | 1.334 | -1.055 | -1.840 | 1.398 | -4.969 | -2.608 | 1.242 | 0.262 |
| H20 | -1.879 | 0.608 | 0.799 | -1.836 | 0.597 | 0.803 | 0.173 | -0.459 | -0.167 | 0.006 |
| H21 | -1.872 | 0.445 | -0.964 | -1.895 | 0.401 | -0.955 | -0.051 | -1.535 | 1.428 | 0.041 |
| H22 | -2.837 | -1.721 | -0.609 | -2.809 | -1.764 | -0.605 | 0.093 | 0.420 | 1.911 | -0.004 |
| H23 | -3.652 | -0.823 | 0.508 | -3.605 | -0.832 | 0.461 | 1.202 | -0.350 | -0.056 | 0.031 |

Sum of the work: 1.837 eV. Energy above the relaxed shape: 1.909 eV

S/C=C/C1CC1

| atom | x (Å) | y (Å) | z (Å) | x0 (Å) | y0 (Å) | z0 (Å) | Fx (eV/Å) | Fy (eV/Å) | Fz (eV/Å) | work (eV) |
| --- | --- | --- | --- | --- | --- | --- | --- | --- | --- | --- |
| S1 | 2.392 | 1.276 | 2.011 | 2.392 | 1.276 | 2.011 | 0.195 | -0.322 | -0.464 | 0.000 |
| C2 | 1.450 | 0.617 | 0.643 | 1.404 | 0.660 | 0.702 | -4.287 | 3.005 | 3.720 | 0.273 |
| C3 | 0.085 | 0.805 | 0.551 | 0.085 | 0.805 | 0.551 | 2.097 | -0.695 | -0.528 | 0.000 |
| C4 | -0.690 | 0.238 | -0.577 | -0.690 | 0.238 | -0.577 | -0.111 | 0.056 | 0.024 | 0.000 |
| C5 | -0.206 | -0.964 | -1.332 | -0.206 | -0.964 | -1.332 | 0.021 | 0.001 | -0.030 | 0.000 |
| C6 | -1.389 | -1.089 | -0.412 | -1.389 | -1.089 | -0.412 | -0.048 | -0.032 | 0.016 | 0.000 |
| H7 | 1.399 | 1.852 | 2.699 | 1.399 | 1.852 | 2.699 | -0.121 | -0.096 | -0.199 | 0.000 |
| H8 | 1.989 | 0.119 | -0.029 | 1.989 | 0.119 | -0.029 | 2.023 | -1.894 | -2.569 | 0.000 |
| H9 | -0.476 | 1.370 | 1.289 | -0.476 | 1.370 | 1.289 | 0.249 | -0.014 | 0.046 | 0.000 |
| H10 | -1.237 | 0.968 | -1.160 | -1.237 | 0.968 | -1.160 | -0.012 | -0.012 | -0.013 | 0.000 |
| H11 | 0.716 | -1.427 | -1.015 | 0.716 | -1.427 | -1.015 | -0.010 | 0.000 | -0.002 | 0.000 |
| H12 | -0.384 | -0.993 | -2.396 | -0.384 | -0.993 | -2.396 | -0.004 | -0.002 | 0.012 | 0.000 |
| H13 | -1.234 | -1.609 | 0.522 | -1.234 | -1.609 | 0.522 | 0.002 | 0.010 | -0.016 | 0.000 |
| H14 | -2.368 | -1.205 | -0.851 | -2.368 | -1.205 | -0.851 | 0.004 | -0.005 | 0.004 | 0.000 |

Sum of the work: 0.273 eV. Energy above the relaxed shape: 0.261 eV

CS(=O)(=O)C(O)(O)Cc1ccco1

| atom | x (Å) | y (Å) | z (Å) | x0 (Å) | y0 (Å) | z0 (Å) | Fx (eV/Å) | Fy (eV/Å) | Fz (eV/Å) | work (eV) |
| --- | --- | --- | --- | --- | --- | --- | --- | --- | --- | --- |
| C1 | -1.590 | 0.281 | -1.607 | -1.596 | 0.356 | -1.403 | 2.659 | 3.459 | 7.095 | 0.845 |
| S2 | -1.994 | 0.096 | 0.307 | -2.007 | 0.057 | 0.288 | -4.191 | -3.345 | -0.177 | 0.094 |
| O3 | -1.776 | 1.171 | 1.256 | -1.856 | 1.282 | 1.022 | -0.459 | 0.035 | -1.774 | 0.228 |
| O4 | -3.305 | -0.701 | 0.345 | -3.262 | -0.651 | 0.321 | 2.739 | 2.561 | -0.312 | 0.127 |
| C5 | -0.853 | -1.157 | 0.733 | -0.765 | -1.186 | 0.898 | 2.050 | 2.285 | 9.960 | 0.879 |
| O6 | -1.352 | -1.953 | 1.957 | -1.407 | -1.860 | 1.907 | -1.098 | 2.024 | -2.839 | 0.195 |
| O7 | -0.510 | -2.012 | -0.102 | -0.482 | -2.041 | -0.167 | 1.174 | -3.493 | -4.857 | 0.225 |
| C8 | 0.391 | -0.320 | 1.544 | 0.461 | -0.504 | 1.492 | 2.738 | -6.954 | -5.478 | 0.878 |
| C9 | 1.142 | 0.405 | 0.517 | 1.259 | 0.253 | 0.498 | 0.133 | -3.644 | 1.004 | 0.275 |
| C10 | 1.501 | 1.658 | 0.264 | 1.470 | 1.572 | 0.273 | -4.285 | 4.185 | 6.185 | -0.086 |
| C11 | 2.235 | 1.870 | -0.757 | 2.296 | 1.659 | -0.896 | 3.286 | -8.646 | -5.465 | 1.392 |
| C12 | 2.440 | 0.236 | -1.207 | 2.520 | 0.388 | -1.300 | 3.705 | 6.836 | -4.380 | 0.871 |
| O13 | 1.841 | -0.555 | -0.452 | 1.899 | -0.493 | -0.461 | -2.821 | 1.071 | 3.477 | -0.064 |
| H14 | -2.243 | 1.004 | -1.683 | -2.314 | 1.103 | -1.734 | -3.519 | 3.413 | -1.943 | 0.343 |
| H15 | -0.621 | 0.672 | -1.473 | -0.586 | 0.754 | -1.460 | 1.323 | 0.809 | -0.415 | 0.054 |
| H16 | -1.554 | -0.561 | -2.037 | -1.704 | -0.566 | -1.961 | -0.771 | -6.211 | -3.112 | -0.045 |
| H17 | -2.287 | -2.025 | 1.663 | -2.307 | -2.052 | 1.606 | 0.257 | -0.382 | 0.753 | -0.019 |
| H18 | 0.311 | -1.796 | -0.542 | 0.386 | -1.826 | -0.527 | 0.470 | 0.066 | -0.190 | 0.015 |
| H19 | 1.069 | -1.212 | 2.017 | 1.056 | -1.295 | 1.951 | -1.519 | 1.823 | -1.351 | -0.021 |
| H20 | 0.105 | 0.166 | 2.320 | 0.123 | 0.174 | 2.269 | -2.330 | 3.464 | 4.426 | -0.120 |
| H21 | 1.114 | 2.581 | 0.934 | 1.065 | 2.379 | 0.857 | 0.644 | -2.574 | -1.356 | 0.296 |
| H22 | 2.747 | 2.461 | -1.374 | 2.673 | 2.550 | -1.367 | 1.458 | 2.972 | -1.540 | 0.073 |
| H23 | 3.091 | -0.084 | -2.145 | 3.079 | -0.048 | -2.107 | -1.643 | 0.247 | 2.292 | 0.058 |

Sum of the work: 6.494 eV. Energy above the relaxed shape: 7.329 eV